Computed conformers (gas phase, atoms numbered as in the SMILES, hydrogens last, machine-learned potential, ±0.4 kJ/mol)

C#C/C=C\C(=C)c1ccccc1

| conformer | shape | ΔE (kJ/mol) |
| --- | --- | --- |
| 1 | C3-C4-C5-C6 39°; C4-C5-C7-C8 35° | 0.00 |
| 2 | C3-C4-C5-C6 180°; C4-C5-C7-C8 -89° | 1.87 |

CNc1cc([C@@H](N)C#N)cc(Cl)c1C(=O)NS(=O)(=O)c1ncn[nH]1

| conformer | shape | ΔE (kJ/mol) |
| --- | --- | --- |
| 1 | C1-N2-C3-C4 8°; C4-C5-C6-N7 -142°; C5-C6-N7-H31 -176°; C11-C13-C14-O15 -58°; C13-C14-N16-S17 161°; hydrogen bond N2-H···N21 2.13 Å | 0.00 |
| 2 | C1-N2-C3-C4 0°; C4-C5-C6-N7 -134°; C5-C6-N7-H31 -177°; C11-C13-C14-O15 -155°; C13-C14-N16-S17 177°; hydrogen bond N2-H···O15 1.85 Å | 0.09 |
| 3 | C1-N2-C3-C4 6°; C4-C5-C6-N7 38°; C5-C6-N7-H31 66°; C11-C13-C14-O15 -140°; C13-C14-N16-S17 -177°; hydrogen bond N2-H···O15 1.96 Å | 1.44 |
| 4 | C1-N2-C3-C4 -2°; C4-C5-C6-N7 36°; C5-C6-N7-H31 -175°; C11-C13-C14-O15 152°; C13-C14-N16-S17 -175°; hydrogen bond N2-H···O15 1.87 Å | 2.56 |
| 5 | C1-N2-C3-C4 3°; C4-C5-C6-N7 -50°; C5-C6-N7-H31 -62°; C11-C13-C14-O15 -143°; C13-C14-N16-S17 -177°; hydrogen bond N2-H···O15 1.94 Å | 7.46 |